# Isomers of C17H26N2O3, computed (gas phase, 298.15 K, ±0.3 kcal/mol)

isomer: ΔH relative to the lowest isomer listed (kcal/mol)
C#C[C@@]1(NC(=O)[C@@]23CCCCC[C@H]2CCOC3)NCCCO1: 0.0
C#C[C@@]1(NC(=O)[C@]23CCCCC[C@H]2CCOC3)NCCCO1: 2.5
C#C[C@@]1(NC(=O)[C@@]23CCCCC[C@@H]2CCOC3)NCCCO1: 3.1